**Reaction enthalpies from bond strengths, computed (isolated molecules, 298.15 K, bond dissociation enthalpies in kJ/mol, ±3 kJ/mol)**

COC(=O)c1ccc2c(N)c[nH]c2c1 + water (O) -> hydroxylamine (NO) + COC(=O)c1ccc2cc[nH]c2c1: ΔH 174.6 kJ/mol
  broken: N-C in COC(=O)c1ccc2c(N)c[nH]c2c1 446.3, O-H in water (O) 496.4
  formed: N-O in hydroxylamine (NO) 265.9, C-H in COC(=O)c1ccc2cc[nH]c2c1 502.2